# Computed electron affinities of radicals (isolated molecules, 298.15 K, machine-learned potential, ±0.5 kcal/mol)

radical,anion,electron affinity (kcal/mol)
C[C](C#N)CCC1CC1,C[C-](C#N)CCC1CC1,28.1
C[C](C#N)CCC=O,C[C-](C#N)CCC=O,32.9
C[C](C#N)CCC(N)=O,C[C-](C#N)CCC(N)=O,41.1
CC(C#N)C[CH]C(N)=O,CC(C#N)C[CH-]C(N)=O,45.6
CC(C#N)C[CH]C=O,CC(C#N)C[CH-]C=O,53.4
CC(C#N)CCC([NH])=O,CC(C#N)CCC([NH-])=O,74.9